## Calculated electron affinities of radicals (isolated molecules, 298.15 K, from a machine-learned potential, ±0.5 kcal/mol)

radical,anion,electron affinity (kcal/mol)
[CH2]C(=O)NCCCCCCc1ccccc1,[CH2-]C(=O)NCCCCCCc1ccccc1,35.2
[CH2]C(=O)c1cc(Br)[nH]n1,[CH2-]C(=O)c1cc(Br)[nH]n1,46.4
COC(CC(C)=O)=N[CH]C=O,COC(CC(C)=O)=N[CH-]C=O,47.4
[CH2]C(=O)CC(=NCC=O)OC,[CH2-]C(=O)CC(=NCC=O)OC,53.7
[O]Cc1ccnc(O)n1,[O-]Cc1ccnc(O)n1,57.6
C#CCNC(=O)c1cccc([O])c1,C#CCNC(=O)c1cccc([O-])c1,61.0
CC(=O)[CH]CC(=O)OC(=O)CC(F)(F)F,CC(=O)[CH-]CC(=O)OC(=O)CC(F)(F)F,63.5
CC(=O)[N]CCCCCCc1ccccc1,CC(=O)[N-]CCCCCCc1ccccc1,64.9
COC([CH]C(C)=O)=NCC=O,COC([CH-]C(C)=O)=NCC=O,65.4
C#CC[N]C(=O)c1cccc(O)c1,C#CC[N-]C(=O)c1cccc(O)c1,74.9
CC(=O)CCC(=O)OC(=O)[CH]C(F)(F)F,CC(=O)CCC(=O)OC(=O)[CH-]C(F)(F)F,77.4
[C]#CCNC(=O)c1cccc(O)c1,[C-]#CCNC(=O)c1cccc(O)c1,79.4
[O]c1nccc(CO)n1,[O-]c1nccc(CO)n1,81.2
CC(=O)C1=N[N]C(Br)=C1,CC(=O)c1cc(Br)[n-]n1,88.2